Computed electron affinities of radicals (isolated molecules, 298.15 K, ±1.7 kJ/mol):

radical: anion | electron affinity (kJ/mol)
CC(C)C[CH]C#N: CC(C)C[CH-]C#N | 137
C[C](Cl)C#N: C[C-](Cl)C#N | 163
C[C](S)C#N: C[C-](S)C#N | 164
CC([S])C#N: CC([S-])C#N | 269
C[C]([SiH3])C#N: C[C-]([SiH3])C#N | 190
CC[C]([SiH3])C#N: CC[C-]([SiH3])C#N | 196
COC(=O)[CH]C(C)C#N: COC(=O)[CH-]C(C)C#N | 215
COC(=O)C[C](C)C#N: COC(=O)C[C-](C)C#N | 147